Isomers of C10H16F2N2O4S, calculated (isolated molecules, 298.15 K, from a machine-learned potential, ±1.2 kJ/mol):

isomer: enthalpy above the lowest of these (kJ/mol)
O=[N+]([O-])C[C@@H]1C[C@@H]2CCC[C@H](NO)[C@@]2(OC(F)F)S1: 0
O=[N+]([O-])C[C@@H]1C[C@@H]2CCC[C@@H](NO)[C@@]2(OC(F)F)S1: 7
O=[N+]([O-])C[C@@H]1C[C@@H]2CCC[C@H](NO)[C@]2(OC(F)F)S1: 8
O=[N+]([O-])C[C@@H]1C[C@@H]2CCC[C@@H](NO)[C@]2(OC(F)F)S1: 11